Calculated proton affinities (isolated molecules, 298.15 K, from a machine-learned potential, ±0.5 kcal/mol)

C=CC1CC(Cc2ccccc2)CCC1=O:

ion formed                    atom  proton affinity (kcal/mol)
C=CC1CC(Cc2ccccc2)CCC1=[OH+]  O     207.6

C=CC1CC(N)CCC1=O:

ion formed             atom  proton affinity (kcal/mol)
C=CC1CC([NH3+])CCC1=O  N     217.6

C=CC1CC(OC)CCC1=O:

ion formed             atom  proton affinity (kcal/mol)
C=CC1CC(OC)CCC1=[OH+]  O     207.8
C=CC1CC([OH+]C)CCC1=O  O     195.6

C=CC1CC(c2ccccc2)CCC1=O:

ion formed                   atom  proton affinity (kcal/mol)
C=CC1CC(c2ccccc2)CCC1=[OH+]  O     206.6

C=CC1CCC(=O)C(Br)C1:

ion formed               atom  proton affinity (kcal/mol)
C=CC1CCC(=[OH+])C(Br)C1  O     199.2

C=CC1CCC(=O)C(C#N)C1:

ion formed                atom  proton affinity (kcal/mol)
C=CC1CCC(=O)C(C#[NH+])C1  N     193.0
C=CC1CCC(=[OH+])C(C#N)C1  O     191.7

C=CC1CCC(=O)C(C(=O)O)C1:

ion formed                   atom  proton affinity (kcal/mol)
C=CC1CCC(=[OH+])C(C(=O)O)C1  O     204.1

C=CC1CCC(=O)C(C(=O)OC)C1:

ion formed                    atom  proton affinity (kcal/mol)
C=CC1CCC(=[OH+])C(C(=O)OC)C1  O     213.5
C=CC1CCC(=O)C(C(=[OH+])OC)C1  O     213.2

C=CC1CCC(=O)C(C(C)(C)C)C1:

ion formed                     atom  proton affinity (kcal/mol)
C=CC1CCC(=[OH+])C(C(C)(C)C)C1  O     203.2

C=CC1CCC(=O)C(C(C)C)C1:

ion formed                  atom  proton affinity (kcal/mol)
C=CC1CCC(=[OH+])C(C(C)C)C1  O     203.8

C=CC1CCC(=O)C(C=O)C1:

ion formed                atom  proton affinity (kcal/mol)
C=CC1CCC(=[OH+])C(C=O)C1  O     206.9

C=CC1CCC(=O)C(CN)C1:

ion formed                atom  proton affinity (kcal/mol)
C=CC1CCC(=O)C(C[NH3+])C1  N     227.6